## Conformers (calculated, gas phase, atoms numbered as in the SMILES, hydrogens last, ±0.004 eV)

### CC(C)(C)c1ccc(O)c2oc(CC(=O)c3cccnc3)nc12

| conformer | shape | relative energy (eV) |
| --- | --- | --- |
| 1 | C1-C2-C5-C6 -119°; C7-C8-O9-H35 180°; O11-C12-C13-C14 61°; C12-C13-C14-O15 -113°; C13-C14-C16-C17 -173° | 0.000 |
| 2 | C1-C2-C5-C6 0°; C7-C8-O9-H35 179°; O11-C12-C13-C14 59°; C12-C13-C14-O15 -117°; C13-C14-C16-C17 -171° | 0.001 |
| 3 | C1-C2-C5-C6 -121°; C7-C8-O9-H35 -179°; O11-C12-C13-C14 -62°; C12-C13-C14-O15 119°; C13-C14-C16-C17 -11° | 0.005 |
| 4 | C1-C2-C5-C6 0°; C7-C8-O9-H35 -177°; O11-C12-C13-C14 -74°; C12-C13-C14-O15 1°; C13-C14-C16-C17 -178° | 0.030 |
| 5 | C1-C2-C5-C6 -120°; C7-C8-O9-H35 -177°; O11-C12-C13-C14 -77°; C12-C13-C14-O15 0°; C13-C14-C16-C17 178° | 0.030 |

### CC(C)(C)c1ccc(O)cc1C#N

| conformer | shape | relative energy (eV) |
| --- | --- | --- |
| 1 | C1-C2-C5-C6 0°; C7-C8-O9-H25 180° | 0.000 |
| 2 | C1-C2-C5-C6 180°; C7-C8-O9-H25 -180° | 0.114 |

### CC(C)(C)c1ccc(O)cc1O

| conformer | shape | relative energy (eV) |
| --- | --- | --- |
| 1 | C1-C2-C5-C6 119°; C7-C8-O9-H24 0°; C10-C11-O12-H26 1° | 0.000 |
| 2 | C1-C2-C5-C6 0°; C7-C8-O9-H24 180°; C10-C11-O12-H26 0° | 0.034 |
| 3 | C1-C2-C5-C6 0°; C7-C8-O9-H24 0°; C10-C11-O12-H26 179° | 0.071 |
| 4 | C1-C2-C5-C6 -180°; C7-C8-O9-H24 0°; C10-C11-O12-H26 0° | 0.149 |

### CC(C)(C)c1ccc(OC(=O)[C@@H]2C[C@H](/C=N/O)C2)c(N)c1O

| conformer | shape | relative energy (eV) |
| --- | --- | --- |
| 1 | C1-C2-C5-C6 0°; C7-C8-O9-C10 -116°; C8-O9-C10-O11 -6°; O9-C10-C12-C13 -95°; C13-C14-C15-N16 127°; hydrogen bond N20-H···O11 2.25 Å | 0.000 |
| 2 | C1-C2-C5-C6 120°; C7-C8-O9-C10 -117°; C8-O9-C10-O11 -2°; O9-C10-C12-C13 -149°; C13-C14-C15-N16 129°; hydrogen bond N20-H···O11 2.28 Å | 0.001 |
| 3 | C1-C2-C5-C6 120°; C7-C8-O9-C10 119°; C8-O9-C10-O11 2°; O9-C10-C12-C13 -85°; C13-C14-C15-N16 127°; hydrogen bond N20-H···O11 2.24 Å | 0.005 |
| 4 | C1-C2-C5-C6 -1°; C7-C8-O9-C10 115°; C8-O9-C10-O11 7°; O9-C10-C12-C13 177°; C13-C14-C15-N16 -110°; hydrogen bond N20-H···O11 2.27 Å | 0.023 |
| 5 | C1-C2-C5-C6 -119°; C7-C8-O9-C10 118°; C8-O9-C10-O11 1°; O9-C10-C12-C13 48°; C13-C14-C15-N16 -108°; hydrogen bond N20-H···O11 2.27 Å | 0.044 |

### CC(C)(C)c1ccc(OC(=O)[C@@H]2C[C@H](/C=N\O)C2)c(N)c1O

| conformer | shape | relative energy (eV) |
| --- | --- | --- |
| 1 | C1-C2-C5-C6 -120°; C7-C8-O9-C10 -116°; C8-O9-C10-O11 -6°; O9-C10-C12-C13 -98°; C13-C14-C15-N16 179°; hydrogen bond N20-H···O11 2.26 Å | 0.000 |
| 2 | C1-C2-C5-C6 0°; C7-C8-O9-C10 118°; C8-O9-C10-O11 1°; O9-C10-C12-C13 -101°; C13-C14-C15-N16 -179°; hydrogen bond N20-H···O11 2.27 Å | 0.004 |
| 3 | C1-C2-C5-C6 0°; C7-C8-O9-C10 116°; C8-O9-C10-O11 -4°; O9-C10-C12-C13 6°; C13-C14-C15-N16 -165° | 0.022 |
| 4 | C1-C2-C5-C6 119°; C7-C8-O9-C10 116°; C8-O9-C10-O11 4°; O9-C10-C12-C13 170°; C13-C14-C15-N16 -54°; hydrogen bond N20-H···O11 2.28 Å | 0.064 |
| 5 | C1-C2-C5-C6 3°; C7-C8-O9-C10 -73°; C8-O9-C10-O11 -2°; O9-C10-C12-C13 152°; C13-C14-C15-N16 -53° | 0.140 |

### CC(C)(C)c1ccc(OC(=O)[C@@H]2C[C@@H](/C=N\O)C2)c(N)c1O

| conformer | shape | relative energy (eV) |
| --- | --- | --- |
| 1 | C1-C2-C5-C6 0°; C7-C8-O9-C10 116°; C8-O9-C10-O11 2°; O9-C10-C12-C13 -94°; C13-C14-C15-N16 -63°; hydrogen bond N20-H···O11 2.29 Å | 0.000 |
| 2 | C1-C2-C5-C6 0°; C7-C8-O9-C10 -115°; C8-O9-C10-O11 -5°; O9-C10-C12-C13 -74°; C13-C14-C15-N16 -74°; hydrogen bond N20-H···O11 2.28 Å | 0.024 |
| 3 | C1-C2-C5-C6 -120°; C7-C8-O9-C10 -116°; C8-O9-C10-O11 -3°; O9-C10-C12-C13 -129°; C13-C14-C15-N16 174°; hydrogen bond N20-H···O11 2.28 Å | 0.024 |
| 4 | C1-C2-C5-C6 -119°; C7-C8-O9-C10 -116°; C8-O9-C10-O11 -2°; O9-C10-C12-C13 65°; C13-C14-C15-N16 176°; hydrogen bond N20-H···O11 2.29 Å | 0.058 |